## Bond dissociation enthalpies, computed (isolated molecules, 298.15 K, some bonds left out, ±2 kJ/mol)

### CCCC(Br)(OC)OC

bond: radicals formed; bond dissociation enthalpy (kJ/mol)
C-C: [CH3] + [CH2]CC(Br)(OC)OC; 375
C-C: [CH2]CC + CO[C](Br)OC; 364
C-Br: CCC[C](OC)OC + [Br]; 300
C-O: CCC[C](Br)OC + C[O]; 374
C-H: [CH2]CCC(Br)(OC)OC + [H]; 425
C-H: C[CH]CC(Br)(OC)OC + [H]; 412
C-H: CC[CH]C(Br)(OC)OC + [H]; 418
C-H: [CH2]OC(Br)(CCC)OC + [H]; 411

### CCCC(OC)(OC)c1ccc(OC)cc1

C-C: [CH3] + [CH2]CC(OC)(OC)c1ccc(OC)cc1; 374
C-C: [CH2]C + [CH2]C(OC)(OC)c1ccc(OC)cc1; 378
C-C: [CH2]CC + CO[C](OC)c1ccc(OC)cc1; 337
C-O: CCC[C](OC)c1ccc(OC)cc1 + C[O]; 339
C-O: CCCC([O])(OC)c1ccc(OC)cc1 + [CH3]; 350
C-C: CCC[C](OC)OC + COc1cc[c]cc1; 427
C-O: CCCC(OC)(OC)c1cc[c]cc1 + C[O]; 426
C-O: CCCC(OC)(OC)c1ccc([O])cc1 + [CH3]; 269
C-H: [CH2]CCC(OC)(OC)c1ccc(OC)cc1 + [H]; 424
C-H: C[CH]CC(OC)(OC)c1ccc(OC)cc1 + [H]; 412
C-H: CC[CH]C(OC)(OC)c1ccc(OC)cc1 + [H]; 416
C-H: [CH2]OC(CCC)(OC)c1ccc(OC)cc1 + [H]; 407
C-H: CCCC(OC)(OC)c1[c]cc(OC)cc1 + [H]; 471
C-H: CCCC(OC)(OC)c1c[c]c(OC)cc1 + [H]; 475
C-H: [CH2]Oc1ccc(C(CCC)(OC)OC)cc1 + [H]; 407

### CCCC(OC)OC

C-C: [CH3] + [CH2]CC(OC)OC; 373
C-C: [CH2]C + [CH2]C(OC)OC; 376
C-C: [CH2]CC + CO[CH]OC; 371
C-O: CCC[CH]OC + C[O]; 372
C-O: CCCC([O])OC + [CH3]; 345
C-H: [CH2]CCC(OC)OC + [H]; 424
C-H: C[CH]CC(OC)OC + [H]; 412
C-H: CC[CH]C(OC)OC + [H]; 417
C-H: CCC[C](OC)OC + [H]; 403
C-H: [CH2]OC(CCC)OC + [H]; 405